Electron affinities of radicals, computed (gas phase, 298.15 K, ±0.5 kcal/mol)

| radical | anion | electron affinity (kcal/mol) |
| --- | --- | --- |
| O=C[C]1CN(C=O)CCO1 | O=C[C-]1CN(C=O)CCO1 | 44.5 |
| [O]CN1CCOC(C=O)C1 | O=CC1CN(C[O-])CCO1 | 56.2 |